Calculated forces (meV/Å, ±9) and positions (Å), distorted molecules. Atoms in the order of the SMILES, hydrogens last

# Fc1cnco1

Energy above the relaxed shape: 124 meV

8
forces, positions
F -201 325 508 0.522 -1.512 -1.633
C -17 -668 -131 0.222 -0.612 -0.714
C -194 -1569 1188 0.135 0.735 -0.750
N -478 -1247 2022 -0.193 1.137 0.526
C 335 1673 -1664 -0.302 0.024 1.250
O 306 762 -766 -0.063 -1.111 0.530
H 256 710 -998 0.235 1.406 -1.540
H -7 15 -161 -0.525 -0.083 2.298

# CO[C@@H](O)CC(=O)CC(=O)O

Energy above the relaxed shape: 746 meV

21
forces, positions
C 1317 2460 391 0.706 2.938 0.544
O 492 -1387 -1210 0.233 1.676 0.280
C 957 164 -133 1.258 0.866 -0.289
O 754 3224 -3199 2.312 0.712 0.629
C 1630 2586 -112 0.595 -0.491 -0.710
C -1970 -2585 2096 0.018 -0.984 0.510
O 129 820 -1036 0.643 -1.365 1.496
C -833 -828 839 -1.489 -1.162 0.528
C 1492 -317 106 -2.076 -1.927 -0.657
O 298 -201 431 -3.041 -1.650 -1.315
O -587 1532 1156 -1.250 -3.009 -0.944
H -290 42 73 -0.128 3.559 0.836
H -609 -836 258 1.212 3.470 -0.311
H -502 -509 -252 1.465 3.006 1.352
H -1099 -217 491 1.797 1.363 -1.143
H -1084 -3535 3000 2.135 0.035 1.183
H 556 -424 -626 1.388 -1.154 -0.965
H -175 -297 43 -0.085 -0.277 -1.526
H -361 786 67 -1.947 -0.199 0.509
H 340 480 -1126 -1.780 -1.674 1.494
H -456 -959 -1261 -1.700 -3.416 -1.660

# N=C(CC(F)F)Oc1ccccc1

Energy above the relaxed shape: 391 meV

22
forces, positions
N 27 4 -39 -1.064 1.531 0.008
C -79 1 62 -0.266 1.103 -0.873
C 10 10 -34 -0.302 1.630 -2.277
C 17 -24 36 -1.669 1.406 -2.871
F 8 15 -17 -1.709 1.910 -4.130
F -7 3 -10 -1.909 0.069 -2.969
O -158 -277 87 0.694 0.137 -0.741
C 1934 1613 321 0.748 -0.525 0.479
C 295 282 7 1.739 -0.186 1.385
C 14 16 -20 1.823 -0.886 2.585
C 113 -185 468 0.918 -1.904 2.865
C 793 -740 2289 -0.073 -2.228 1.945
C -4819 -1430 -4771 -0.087 -1.515 0.814
H 2 -8 14 -0.941 1.067 0.904
H -4 0 6 0.437 1.131 -2.898
H 1 -5 5 -0.107 2.701 -2.268
H -11 4 1 -2.470 1.850 -2.287
H 56 22 40 2.430 0.609 1.145
H -13 -4 -6 2.595 -0.635 3.297
H 47 18 31 0.986 -2.443 3.798
H -9 102 -178 -0.776 -3.020 2.159
H 1784 580 1710 -0.920 -1.776 0.007